Electron affinities of radicals, computed (isolated molecules, 298.15 K, machine-learned potential, ±0.5 kcal/mol)

| radical | anion | electron affinity (kcal/mol) |
| --- | --- | --- |
| [CH2]C(=O)OC1CCN(C=C)C1 | C=CN1CCC(OC([CH2-])=O)C1 | 45.4 |
| C=CN1CC[C](S(C)(=O)=O)C1 | C=CN1CC[C-](S(C)(=O)=O)C1 | 48.5 |
| [CH2]S(=O)(=O)C1CCN(C=C)C1 | C=CN1CCC(S([CH2-])(=O)=O)C1 | 57.0 |
| C=CN1CCC([S])C1 | C=CN1CCC([S-])C1 | 56.0 |